**Computed reaction enthalpies from bond strengths (isolated molecules, 298.15 K, bond dissociation enthalpies in kJ/mol, ±3 kJ/mol)**

NCC1CCC1COC1CCCNC1 + S (hydrogen sulfide) → SC1CCCNC1 + NCC1CCC1CO; broken C-O in NCC1CCC1COC1CCCNC1 379, S-H in S (hydrogen sulfide) 380; formed C-S in SC1CCCNC1 320, O-H in NCC1CCC1CO 454; ΔH 759 - 774 = -15 kJ/mol